# Vibrations, calculated (isolated molecules, harmonic)

## C=C(C)/C=C/OCc1ccc(N)cc1, C12H15NO

Harmonic vibrations (cm^-1): 12, 32, 51, 83, 127, 169, 187, 222, 226, 286, 306, 325, 378, 407, 412, 416, 477, 504, 520, 534, 612, 643, 652, 712, 730, 814, 829, 836, 844, 869, 884, 888, 949, 958, 972, 985, 1009, 1018, 1035, 1049, 1067, 1099, 1144, 1197, 1215, 1250, 1258, 1306, 1308, 1345, 1353, 1357, 1362, 1414, 1416, 1448, 1474, 1491, 1507, 1517, 1565, 1636, 1656, 1659, 1677, 1695, 3011, 3033, 3060, 3094, 3133, 3146, 3169, 3170, 3185, 3187, 3190, 3209, 3236, 3568, 3671
Zero-point energy: 6.660 eV
Entropy at 298.15 K (vibrations below 60 cm^-1 counted as 60): 491.3 J/(mol K)
Rotational constants (GHz): 2.889, 0.213, 0.208

## C=C(C)/C=C\OCc1ccc(N)cc1, C12H15NO

Harmonic vibrations (cm^-1): 11, 17, 36, 74, 132, 136, 202, 230, 279, 302, 309, 317, 337, 391, 414, 423, 443, 498, 562, 579, 623, 650, 706, 721, 761, 781, 793, 810, 831, 841, 855, 889, 935, 945, 965, 976, 1007, 1031, 1038, 1069, 1071, 1099, 1134, 1144, 1196, 1242, 1265, 1303, 1310, 1332, 1341, 1356, 1399, 1411, 1437, 1459, 1473, 1486, 1500, 1509, 1561, 1635, 1653, 1658, 1676, 1704, 3022, 3045, 3097, 3115, 3131, 3145, 3155, 3165, 3172, 3182, 3183, 3192, 3235, 3569, 3671
Zero-point energy: 6.655 eV
Entropy at 298.15 K (vibrations below 60 cm^-1 counted as 60): 491.7 J/(mol K)
Rotational constants (GHz): 1.555, 0.292, 0.273

## C=C(C)CO/C=C/C=O, C7H10O2

Harmonic vibrations (cm^-1): 44, 77, 102, 152, 178, 196, 210, 278, 400, 406, 435, 492, 574, 651, 723, 838, 866, 935, 973, 980, 996, 1012, 1022, 1066, 1090, 1168, 1246, 1265, 1277, 1329, 1358, 1406, 1422, 1432, 1460, 1486, 1503, 1512, 1674, 1714, 1746, 2912, 3016, 3036, 3083, 3103, 3138, 3148, 3184, 3224, 3238
Zero-point energy: 4.264 eV
Entropy at 298.15 K (vibrations below 60 cm^-1 counted as 60): 412.6 J/(mol K)
Rotational constants (GHz): 5.213, 0.582, 0.553

## C=C(C)CO/C=C/S(C)(=O)=O, C7H12O3S

Harmonic vibrations (cm^-1): 38, 42, 71, 106, 157, 176, 207, 220, 253, 305, 316, 351, 400, 413, 420, 487, 517, 551, 607, 714, 765, 794, 835, 881, 930, 960, 976, 983, 994, 1001, 1007, 1056, 1095, 1169, 1219, 1260, 1306, 1325, 1352, 1354, 1374, 1394, 1419, 1456, 1462, 1462, 1485, 1498, 1502, 1668, 1708, 3037, 3049, 3060, 3100, 3111, 3136, 3141, 3165, 3176, 3211, 3231, 3240
Zero-point energy: 5.065 eV
Entropy at 298.15 K (vibrations below 60 cm^-1 counted as 60): 463.4 J/(mol K)
Rotational constants (GHz): 1.762, 0.504, 0.470

## C=C(C)CO/C=C/SC, C7H12OS

Harmonic vibrations (cm^-1): 39, 48, 92, 101, 132, 173, 187, 212, 270, 311, 366, 403, 432, 506, 601, 721, 730, 792, 860, 907, 929, 964, 974, 982, 994, 1001, 1013, 1066, 1091, 1209, 1262, 1276, 1327, 1346, 1353, 1402, 1420, 1458, 1474, 1485, 1490, 1503, 1512, 1650, 1714, 3000, 3036, 3045, 3066, 3104, 3136, 3137, 3145, 3146, 3189, 3206, 3236
Zero-point energy: 4.787 eV
Entropy at 298.15 K (vibrations below 60 cm^-1 counted as 60): 443.1 J/(mol K)
Rotational constants (GHz): 4.098, 0.457, 0.449

## C=C(C)CO/C=C\SC, C7H12OS

Harmonic vibrations (cm^-1): 27, 45, 52, 92, 128, 176, 185, 244, 260, 328, 394, 416, 477, 566, 659, 710, 734, 749, 795, 837, 886, 924, 969, 978, 984, 1000, 1026, 1062, 1096, 1127, 1225, 1305, 1325, 1354, 1372, 1398, 1419, 1456, 1479, 1484, 1493, 1497, 1503, 1679, 1708, 3026, 3032, 3047, 3096, 3101, 3132, 3136, 3141, 3149, 3156, 3200, 3229
Zero-point energy: 4.778 eV
Entropy at 298.15 K (vibrations below 60 cm^-1 counted as 60): 443.9 J/(mol K)
Rotational constants (GHz): 2.691, 0.666, 0.622